Calculated positions (Å) and forces (eV/Å, ±0.009), a distorted molecule. Atoms in the order of the SMILES, hydrogens last

NC(=O)/C=C/[C@H]1C[C@H]1CCl:

Energy above the relaxed shape: 3.041 eV

20
positions, forces
N 0.275 1.568 -3.655 0.964 -0.981 -1.413
C -0.005 1.653 -2.411 1.706 -5.542 3.349
O -0.611 2.379 -1.737 -2.936 5.186 1.200
C 0.463 0.444 -1.647 1.734 -3.249 2.865
C 0.232 0.328 -0.280 -1.360 0.796 -0.946
C 0.602 -0.773 0.640 4.144 -2.856 -5.086
C 0.977 -0.566 2.025 3.613 6.031 3.472
C -0.123 -1.362 1.761 -5.862 5.117 -1.323
C -1.607 -0.803 1.870 3.636 1.202 -0.530
Cl -2.097 -1.075 3.459 -1.248 -0.373 2.548
H 0.704 0.775 -4.018 0.767 -1.264 -0.298
H 0.067 2.238 -4.263 -1.165 3.319 -2.824
H 1.094 -0.469 -2.004 -1.073 1.851 -0.110
H -0.414 1.090 0.223 0.792 -0.305 -0.779
H 1.339 -1.603 0.078 -1.962 2.187 1.342
H 0.812 0.617 2.353 0.147 -3.230 -0.563
H 1.942 -0.905 2.470 -1.030 -0.012 -0.619
H -0.117 -2.310 1.869 0.315 -6.403 0.732
H -1.560 0.318 1.717 -0.478 -1.527 -0.253
H -2.200 -1.380 1.206 -0.703 0.056 -0.761